Geometry and vibrations (computed, gas phase, Å, at the energy minimum)

C=C/C=C(\OC(C)=O)C(=O)COC, C9H12O4:

Vibrational wavenumbers, cm⁻¹: 47, 53, 63, 76, 106, 112, 128, 134, 165, 183, 215, 248, 314, 349, 388, 401, 434, 457, 536, 570, 590, 669, 703, 718, 818, 908, 938, 945, 958, 975, 1010, 1026, 1032, 1068, 1088, 1152, 1190, 1204, 1228, 1248, 1275, 1316, 1321, 1371, 1382, 1409, 1459, 1477, 1481, 1487, 1492, 1509, 1520, 1644, 1695, 1735, 1821, 3009, 3025, 3066, 3079, 3090, 3145, 3150, 3151, 3183, 3190, 3207, 3249
Zero-point energy: 124.9 kcal/mol
Entropy at 298.15 K (vibrations below 60 cm^-1 counted as 60): 508.2 J/(mol K)
Rotational constants (GHz): 0.811, 0.716, 0.471

25
C=C/C=C(\OC(C)=O)C(=O)COC
C -1.58 -3.32 -0.70
C -0.67 -2.49 -0.16
C -0.96 -1.10 0.10
C -0.08 -0.23 0.62
O 1.17 -0.66 1.01
C 2.21 -0.04 0.39
C 3.50 -0.32 1.09
O 2.07 0.64 -0.59
C -0.38 1.18 0.96
O 0.39 1.82 1.65
C -1.69 1.82 0.49
O -2.03 1.54 -0.84
C -1.10 2.11 -1.75
H -2.58 -2.97 -0.94
H -1.35 -4.36 -0.89
H 0.32 -2.85 0.08
H -1.95 -0.73 -0.14
H 3.53 -1.36 1.42
H 3.54 0.32 1.97
H 4.33 -0.09 0.44
H -1.58 2.89 0.66
H -2.50 1.44 1.12
H -0.10 1.68 -1.62
H -1.04 3.19 -1.61
H -1.46 1.89 -2.75

CS[C@@H]1COC[C@@H]2CN[C@@H](N)C[C@H]21, C9H18N2OS:

Vibrational wavenumbers, cm⁻¹: 43, 72, 114, 138, 148, 168, 214, 239, 268, 284, 322, 348, 360, 377, 396, 438, 483, 497, 533, 577, 636, 739, 804, 818, 858, 878, 900, 924, 960, 968, 976, 989, 991, 1053, 1059, 1088, 1099, 1108, 1134, 1144, 1162, 1177, 1195, 1201, 1220, 1239, 1249, 1282, 1297, 1307, 1324, 1330, 1356, 1361, 1364, 1381, 1395, 1400, 1415, 1421, 1429, 1478, 1480, 1488, 1491, 1497, 1505, 1512, 1643, 2925, 2929, 2969, 2973, 2990, 3022, 3032, 3038, 3046, 3074, 3092, 3098, 3113, 3134, 3146, 3492, 3529, 3588
Zero-point energy: 172.9 kcal/mol
Entropy at 298.15 K (vibrations below 60 cm^-1 counted as 60): 471.0 J/(mol K)
Rotational constants (GHz): 0.979, 0.511, 0.354

31
CS[C@@H]1COC[C@@H]2CN[C@@H](N)C[C@H]21
C 2.32 -2.19 2.59
S 2.08 -1.67 0.89
C 0.39 -1.02 0.99
C -0.61 -2.17 1.06
O -1.94 -1.71 1.12
C -2.28 -0.97 -0.04
C -1.39 0.25 -0.18
C -1.73 1.07 -1.42
N -0.87 2.24 -1.48
C 0.54 1.91 -1.58
N 1.25 3.16 -1.76
C 0.95 1.09 -0.36
C 0.08 -0.16 -0.23
H 3.36 -2.52 2.68
H 1.67 -3.01 2.87
H 2.17 -1.35 3.27
H 0.32 -0.41 1.89
H -0.47 -2.81 0.18
H -0.45 -2.77 1.95
H -3.32 -0.69 0.07
H -2.18 -1.61 -0.92
H -1.54 0.89 0.69
H -2.77 1.41 -1.38
H -1.62 0.43 -2.31
H -1.11 2.83 -2.26
H 0.74 1.30 -2.48
H 2.24 2.98 -1.90
H 1.16 3.71 -0.92
H 0.82 1.72 0.53
H 2.00 0.83 -0.44
H 0.22 -0.78 -1.12

CS[C@@H]1COC[C@@H]2CN[C@H](N)C[C@H]21, C9H18N2OS:

Vibrational wavenumbers, cm⁻¹: 64, 71, 113, 136, 172, 190, 210, 239, 289, 307, 343, 354, 360, 380, 410, 459, 471, 505, 522, 592, 713, 729, 770, 807, 822, 868, 897, 924, 942, 957, 966, 973, 993, 1012, 1048, 1063, 1086, 1103, 1125, 1134, 1156, 1180, 1186, 1204, 1220, 1240, 1268, 1284, 1303, 1308, 1328, 1336, 1359, 1364, 1374, 1380, 1390, 1402, 1405, 1421, 1435, 1478, 1485, 1490, 1494, 1497, 1501, 1507, 1639, 2968, 2986, 2987, 2996, 3020, 3027, 3041, 3043, 3047, 3070, 3090, 3096, 3121, 3134, 3144, 3501, 3530, 3593
Zero-point energy: 173.2 kcal/mol
Entropy at 298.15 K (vibrations below 60 cm^-1 counted as 60): 465.7 J/(mol K)
Rotational constants (GHz): 0.920, 0.603, 0.418

31
CS[C@@H]1COC[C@@H]2CN[C@H](N)C[C@H]21
C 1.11 -0.88 -2.87
S -0.68 -1.04 -2.78
C -1.10 0.10 -1.43
C -1.01 1.55 -1.90
O -1.42 2.46 -0.89
C -0.61 2.35 0.27
C -0.69 0.96 0.87
C 0.18 0.82 2.12
N 0.15 -0.52 2.70
C 0.41 -1.59 1.75
N 1.83 -1.53 1.42
C -0.40 -1.48 0.45
C -0.28 -0.09 -0.16
H 1.42 0.15 -3.08
H 1.60 -1.23 -1.97
H 1.42 -1.50 -3.71
H -2.15 -0.12 -1.22
H -1.67 1.72 -2.75
H 0.02 1.78 -2.20
H -0.96 3.11 0.96
H 0.44 2.57 0.01
H -1.74 0.78 1.15
H -0.13 1.53 2.89
H 1.21 1.05 1.85
H -0.76 -0.68 3.13
H 0.13 -2.52 2.25
H 2.08 -2.32 0.84
H 2.36 -1.60 2.28
H -1.45 -1.68 0.67
H -0.07 -2.24 -0.26
H 0.77 0.10 -0.39

CS[C@@H]1COC[C@H]2CN[C@@H](N)C[C@H]21, C9H18N2OS:

Vibrational wavenumbers, cm⁻¹: 66, 76, 110, 126, 166, 193, 208, 232, 268, 277, 314, 337, 363, 399, 452, 460, 512, 515, 547, 660, 691, 743, 752, 786, 848, 888, 896, 905, 933, 958, 975, 982, 992, 1005, 1039, 1044, 1083, 1089, 1105, 1150, 1159, 1170, 1185, 1196, 1240, 1241, 1262, 1274, 1306, 1313, 1321, 1333, 1350, 1356, 1362, 1380, 1392, 1399, 1406, 1430, 1432, 1477, 1483, 1490, 1496, 1500, 1506, 1517, 1661, 2940, 2941, 2987, 3009, 3016, 3029, 3038, 3041, 3053, 3070, 3092, 3100, 3113, 3121, 3141, 3494, 3514, 3583
Zero-point energy: 173.1 kcal/mol
Entropy at 298.15 K (vibrations below 60 cm^-1 counted as 60): 466.5 J/(mol K)
Rotational constants (GHz): 1.119, 0.481, 0.417

31
CS[C@@H]1COC[C@H]2CN[C@@H](N)C[C@H]21
C -1.14 3.49 1.05
S 0.29 3.13 0.03
C 0.69 1.48 0.69
C 2.15 1.17 0.38
O 2.37 0.98 -1.00
C 1.63 -0.15 -1.47
C 0.14 0.08 -1.32
C -0.68 -1.11 -1.82
N -0.50 -2.26 -0.93
C -1.02 -1.99 0.41
N -0.96 -3.16 1.26
C -0.20 -0.87 1.01
C -0.23 0.39 0.14
H -0.87 3.51 2.11
H -1.95 2.78 0.89
H -1.49 4.48 0.77
H 0.58 1.55 1.78
H 2.46 0.28 0.93
H 2.79 2.00 0.68
H 1.89 -0.26 -2.52
H 1.95 -1.05 -0.94
H -0.12 0.95 -1.92
H -0.36 -1.39 -2.82
H -1.73 -0.80 -1.88
H -0.98 -3.06 -1.32
H -2.07 -1.68 0.36
H -0.02 -3.55 1.23
H -1.59 -3.88 0.93
H -0.60 -0.64 2.00
H 0.82 -1.23 1.15
H -1.26 0.77 0.15

NC(=O)/C(CO)=N/O, C3H6N2O3:

Vibrational wavenumbers, cm⁻¹: 51, 91, 224, 236, 259, 281, 318, 413, 449, 497, 562, 592, 622, 660, 759, 783, 985, 1016, 1095, 1102, 1184, 1262, 1366, 1389, 1443, 1460, 1502, 1610, 1693, 1750, 3017, 3154, 3606, 3749, 3751, 3836
Zero-point energy: 66.9 kcal/mol
Entropy at 298.15 K (vibrations below 60 cm^-1 counted as 60): 377.1 J/(mol K)
Rotational constants (GHz): 2.507, 1.957, 1.149

14
NC(=O)/C(CO)=N/O
N 1.25 -1.66 -0.89
C 1.09 -0.38 -0.55
O 1.91 0.50 -0.79
C -0.19 -0.03 0.17
C -0.43 1.42 0.49
O -0.22 2.24 -0.63
N -0.93 -1.02 0.47
O -2.07 -0.65 1.18
H 0.55 -2.34 -0.64
H 2.09 -1.93 -1.36
H -1.46 1.55 0.81
H 0.23 1.70 1.33
H 0.69 2.09 -0.90
H -2.53 -1.48 1.30

NC(=O)/C(CO)=N\O, C3H6N2O3:

Vibrational wavenumbers, cm⁻¹: 87, 118, 216, 283, 336, 377, 388, 401, 479, 520, 530, 655, 715, 771, 793, 864, 965, 1032, 1096, 1140, 1202, 1259, 1368, 1410, 1423, 1505, 1543, 1626, 1634, 1730, 3068, 3124, 3311, 3549, 3699, 3832
Zero-point energy: 67.3 kcal/mol
Entropy at 298.15 K (vibrations below 60 cm^-1 counted as 60): 363.3 J/(mol K)
Rotational constants (GHz): 2.832, 1.868, 1.187

14
NC(=O)/C(CO)=N\O
N 1.81 -0.15 -0.13
C 0.78 -0.59 0.62
O 0.95 -1.29 1.62
C -0.58 -0.21 0.14
C -0.77 0.42 -1.20
O -0.04 1.64 -1.35
N -1.66 -0.40 0.82
O -1.58 -1.02 2.02
H 1.65 0.61 -0.78
H 2.74 -0.34 0.20
H -1.84 0.57 -1.35
H -0.40 -0.23 -1.99
H -0.43 2.29 -0.76
H -0.63 -1.29 2.15